Reaction energies, calculated (gas phase, 298.15 K, ±2 kJ/mol):

{"reaction": "CS(=O)(=O)C1C=COC1 + Cl → CS(=O)(=O)C1COC(Cl)C1", "type": "addition of hydrogen chloride to the C=C bond", "heat_of_reaction_kj_per_mol": -59.1, "delta_g_kj_per_mol": -14.4}
{"reaction": "CS(=O)(=O)C1C=COC1 + ClCl → CS(=O)(=O)C1C=COC1Cl + Cl", "type": "chlorination of a saturated carbon", "heat_of_reaction_kj_per_mol": -124.8, "delta_g_kj_per_mol": -122.1}
{"reaction": "CS(=O)(=O)C1C=COC1 + Br → CS(=O)(=O)C1COCC1Br", "type": "addition of hydrogen bromide to the C=C bond", "heat_of_reaction_kj_per_mol": -42.6, "delta_g_kj_per_mol": 2.9}
{"reaction": "CS(=O)(=O)C1C=COC1 + BrBr → CS(=O)(=O)C1COC(Br)C1Br", "type": "addition of bromine to the C=C bond", "heat_of_reaction_kj_per_mol": -97.5, "delta_g_kj_per_mol": -48.4}
{"reaction": "CS(=O)(=O)C1C=COC1 + Br → CS(=O)(=O)C1COC(Br)C1", "type": "addition of hydrogen bromide to the C=C bond", "heat_of_reaction_kj_per_mol": -65.8, "delta_g_kj_per_mol": -20.6}
{"reaction": "CS(=O)(=O)C1C=COC1 + [H][H] → CS(=O)(=O)C1CCOC1", "type": "hydrogenation of the C=C bond", "heat_of_reaction_kj_per_mol": -102.7, "delta_g_kj_per_mol": -65.8}
{"reaction": "CS(=O)(=O)C1C=COC1 + Cl → CS(=O)(=O)C1COCC1Cl", "type": "addition of hydrogen chloride to the C=C bond", "heat_of_reaction_kj_per_mol": -34.8, "delta_g_kj_per_mol": 10.1}
{"reaction": "CS(=O)(=O)C1C=COC1 + O → CS(=O)(=O)C1COCC1O", "type": "addition of water to the C=C bond", "heat_of_reaction_kj_per_mol": -22.7, "delta_g_kj_per_mol": 25.1}
{"reaction": "CCCCC(Cl)CN + ClCl → CCCC(Cl)C(Cl)CN + Cl", "type": "chlorination of a saturated carbon", "heat_of_reaction_kj_per_mol": -122.9, "delta_g_kj_per_mol": -117.8}
{"reaction": "CCCCC(Cl)CN + ClCl → CCCCC(Cl)(Cl)CN + Cl", "type": "chlorination of a saturated carbon", "heat_of_reaction_kj_per_mol": -123.9, "delta_g_kj_per_mol": -119.5}
{"reaction": "CCCCC(Cl)CN + C → CC(Cl)CN + CCCC", "type": "exchange of groups with methane", "heat_of_reaction_kj_per_mol": 11.6, "delta_g_kj_per_mol": 5.6}
{"reaction": "CCCCC(Cl)CN + C → CCC + CCC(Cl)CN", "type": "exchange of groups with methane", "heat_of_reaction_kj_per_mol": 11.4, "delta_g_kj_per_mol": 5.9}
{"reaction": "CCCCC(Cl)CN → CCCC=CCN + Cl", "type": "loss of hydrogen chloride", "heat_of_reaction_kj_per_mol": 70.8, "delta_g_kj_per_mol": 24.8}
{"reaction": "CCCCC(Cl)CN → CCCCC=CN + Cl", "type": "loss of hydrogen chloride", "heat_of_reaction_kj_per_mol": 52.1, "delta_g_kj_per_mol": 8.2}
{"reaction": "CCCCC(Cl)CN + O → CCCCC(O)CN + Cl", "type": "exchange of chlorine for hydroxyl", "heat_of_reaction_kj_per_mol": 18.7, "delta_g_kj_per_mol": 22.6}
{"reaction": "CC(C)(Cl)CC=O + ClCl → CC(Cl)(CCl)CC=O + Cl", "type": "chlorination of a saturated carbon", "heat_of_reaction_kj_per_mol": -113.9, "delta_g_kj_per_mol": -111.5}
{"reaction": "CC(C)(Cl)CC=O + CO → COC(O)CC(C)(C)Cl", "type": "addition of methanol to the carbonyl group", "heat_of_reaction_kj_per_mol": -47.2, "delta_g_kj_per_mol": 5.6}
{"reaction": "CC(C)(Cl)CC=O + NO → CC(C)(Cl)CC=NO + O", "type": "oxime formation", "heat_of_reaction_kj_per_mol": -58.2, "delta_g_kj_per_mol": -54.0}
{"reaction": "CC(C)(Cl)CC=O + O → CC(C)(O)CC=O + Cl", "type": "exchange of chlorine for hydroxyl", "heat_of_reaction_kj_per_mol": 9.3, "delta_g_kj_per_mol": 12.4}
{"reaction": "CC(C)(Cl)CC=O + C → CC + CC(Cl)CC=O", "type": "exchange of groups with methane", "heat_of_reaction_kj_per_mol": 23.6, "delta_g_kj_per_mol": 17.4}
{"reaction": "CC(C)(Cl)CC=O + CN → CN=CCC(C)(C)Cl + O", "type": "imine formation with methylamine", "heat_of_reaction_kj_per_mol": -24.3, "delta_g_kj_per_mol": -20.5}
{"reaction": "CC(C)(Cl)CC=O + O → CC(C)(Cl)CC(O)O", "type": "hydration of the carbonyl group", "heat_of_reaction_kj_per_mol": -27.9, "delta_g_kj_per_mol": 19.3}
{"reaction": "CC(C)(Cl)CC=O → C=C(C)CC=O + Cl", "type": "loss of hydrogen chloride", "heat_of_reaction_kj_per_mol": 71.7, "delta_g_kj_per_mol": 21.8}
{"reaction": "C=Cc1cnc(S)nc1 + BrBr → Sc1ncc(C(Br)CBr)cn1", "type": "addition of bromine to the C=C bond", "heat_of_reaction_kj_per_mol": -106.5, "delta_g_kj_per_mol": -58.0}
{"reaction": "C=Cc1cnc(S)nc1 + Br → Sc1ncc(CCBr)cn1", "type": "addition of hydrogen bromide to the C=C bond", "heat_of_reaction_kj_per_mol": -61.9, "delta_g_kj_per_mol": -16.1}
{"reaction": "C=Cc1cnc(S)nc1 + O[N+](=O)[O-] → C=Cc1cnc(S)nc1[N+](=O)[O-] + O", "type": "nitration of the aromatic ring with nitric acid", "heat_of_reaction_kj_per_mol": -101.9, "delta_g_kj_per_mol": -96.4}
{"reaction": "C=Cc1cnc(S)nc1 + C=CC=C → Sc1ncc(C2CC=CCC2)cn1", "type": "Diels-Alder reaction with 1,3-butadiene", "heat_of_reaction_kj_per_mol": -158.6, "delta_g_kj_per_mol": -96.6}
{"reaction": "C=Cc1cnc(S)nc1 + O → CC(O)c1cnc(S)nc1", "type": "addition of water to the C=C bond", "heat_of_reaction_kj_per_mol": -39.8, "delta_g_kj_per_mol": 7.2}
{"reaction": "C=Cc1cnc(S)nc1 + Br → CC(Br)c1cnc(S)nc1", "type": "addition of hydrogen bromide to the C=C bond", "heat_of_reaction_kj_per_mol": -65.5, "delta_g_kj_per_mol": -20.0}
{"reaction": "C=Cc1cnc(S)nc1 + [H][H] → CCc1cnc(S)nc1", "type": "hydrogenation of the C=C bond", "heat_of_reaction_kj_per_mol": -120.1, "delta_g_kj_per_mol": -84.5}
{"reaction": "C=Cc1cnc(S)nc1 + Cl → Sc1ncc(CCCl)cn1", "type": "addition of hydrogen chloride to the C=C bond", "heat_of_reaction_kj_per_mol": -52.9, "delta_g_kj_per_mol": -7.9}
{"reaction": "OCC1CSCS1 + OO → O=S1CSCC1CO + O", "type": "oxidation of the sulfur atom with hydrogen peroxide", "heat_of_reaction_kj_per_mol": -223.9, "delta_g_kj_per_mol": -215.9}
{"reaction": "OCC1CSCS1 + ClCl → OCC1(Cl)CSCS1 + Cl", "type": "chlorination of a saturated carbon", "heat_of_reaction_kj_per_mol": -126.0, "delta_g_kj_per_mol": -122.5}
{"reaction": "OCC1CSCS1 + ClCl → OCC1SCSC1Cl + Cl", "type": "chlorination of a saturated carbon", "heat_of_reaction_kj_per_mol": -119.1, "delta_g_kj_per_mol": -117.6}
{"reaction": "OCC1CSCS1 + C → CC1CSCS1 + CO", "type": "exchange of groups with methane", "heat_of_reaction_kj_per_mol": 28.8, "delta_g_kj_per_mol": 19.4}
{"reaction": "OCC1CSCS1 → C=C1CSCS1 + O", "type": "loss of water", "heat_of_reaction_kj_per_mol": 32.8, "delta_g_kj_per_mol": -15.1}
{"reaction": "OCC1CSCS1 + OO → O=S1CSC(CO)C1 + O", "type": "oxidation of the sulfur atom with hydrogen peroxide", "heat_of_reaction_kj_per_mol": -219.0, "delta_g_kj_per_mol": -213.2}
{"reaction": "OCC1CSCS1 → O=CC1CSCS1 + [H][H]", "type": "loss of hydrogen from the alcohol", "heat_of_reaction_kj_per_mol": 80.0, "delta_g_kj_per_mol": 42.6}
{"reaction": "FC=C([SiH3])C1CC1 + O → OC(F)C([SiH3])C1CC1", "type": "addition of water to the C=C bond", "heat_of_reaction_kj_per_mol": -71.3, "delta_g_kj_per_mol": -23.6}
{"reaction": "FC=C([SiH3])C1CC1 + [H][H] → CCCC([SiH3])=CF", "type": "opening of the three-membered ring with hydrogen", "heat_of_reaction_kj_per_mol": -155.1, "delta_g_kj_per_mol": -122.0}
{"reaction": "FC=C([SiH3])C1CC1 + O → OC([SiH3])(CF)C1CC1", "type": "addition of water to the C=C bond", "heat_of_reaction_kj_per_mol": -26.0, "delta_g_kj_per_mol": 22.3}
{"reaction": "FC=C([SiH3])C1CC1 + ClCl → FC=C([SiH3])C1CC1Cl + Cl", "type": "chlorination of a saturated carbon", "heat_of_reaction_kj_per_mol": -116.0, "delta_g_kj_per_mol": -115.5}
{"reaction": "FC=C([SiH3])C1CC1 + C → CC1CC1 + FC=C[SiH3]", "type": "exchange of groups with methane", "heat_of_reaction_kj_per_mol": 14.0, "delta_g_kj_per_mol": 6.0}
{"reaction": "FC=C([SiH3])C1CC1 + Br → FCC([SiH3])(Br)C1CC1", "type": "addition of hydrogen bromide to the C=C bond", "heat_of_reaction_kj_per_mol": -60.1, "delta_g_kj_per_mol": -13.2}
{"reaction": "FC=C([SiH3])C1CC1 + [H][H] → CC(C)C([SiH3])=CF", "type": "opening of the three-membered ring with hydrogen", "heat_of_reaction_kj_per_mol": -158.5, "delta_g_kj_per_mol": -124.5}
{"reaction": "FC=C([SiH3])C1CC1 + C=CC=C → FC1CC=CCC1([SiH3])C1CC1", "type": "Diels-Alder reaction with 1,3-butadiene", "heat_of_reaction_kj_per_mol": -159.7, "delta_g_kj_per_mol": -93.5}
{"reaction": "C#CN1CCC(OC)C1 + [H][H] → C=CN1CCC(OC)C1", "type": "hydrogenation of the C#C bond to C=C", "heat_of_reaction_kj_per_mol": -198.2, "delta_g_kj_per_mol": -159.9}
{"reaction": "C#CN1CCC(OC)C1 + ClCl → C#CN1CCC(OCCl)C1 + Cl", "type": "chlorination of a saturated carbon", "heat_of_reaction_kj_per_mol": -132.4, "delta_g_kj_per_mol": -130.4}
{"reaction": "C#CN1CCC(OC)C1 + ClCl → C#CN1CC(OC)CC1Cl + Cl", "type": "chlorination of a saturated carbon", "heat_of_reaction_kj_per_mol": -139.6, "delta_g_kj_per_mol": -137.5}